Geometry (calculated, isolated molecules, Å, at the energy minimum)

17
C6H7FO3
H -1.26 -1.55 -0.79
C -1.02 0.80 0.44
C 0.98 0.12 -0.96
H 0.41 0.49 -1.81
H 0.72 -0.23 1.12
C -0.90 1.88 1.42
O 0.71 -2.20 -0.85
H -1.48 2.78 1.28
H 0.01 1.97 1.99
C -0.38 -1.59 -0.14
C 0.10 -0.18 0.23
O 2.55 -1.49 -1.92
C 1.55 -1.25 -1.32
H -1.68 0.94 -0.40
O -1.68 0.71 1.70
H -0.60 -2.20 0.73
F 1.98 1.01 -0.69

Structure: O=C1OC[C@H]([C@@H]2CO2)[C@H]1F

17
C6H7FO3
H 1.32 -1.76 -0.48
C -1.74 -1.16 -0.37
H 1.14 1.82 2.47
O -0.71 -2.01 -0.57
H 0.81 0.86 -1.11
H 1.39 2.37 0.73
C -1.26 0.25 -0.70
H 0.57 -1.37 -2.05
H -1.51 0.47 -1.74
O -2.82 -1.49 0.01
H 0.09 -0.30 1.65
F -1.86 1.19 0.09
C 1.23 1.55 1.42
C 0.62 0.32 0.94
O 2.03 0.39 1.17
C 0.24 0.15 -0.51
C 0.47 -1.29 -0.96

Structure: O=C1OC[C@H]([C@@H]2CO2)[C@@H]1F